## Electron affinities of radicals, computed (gas phase, 298.15 K, ±0.5 kcal/mol)

| radical | anion | electron affinity (kcal/mol) |
| --- | --- | --- |
| N#C[CH]C1COC1=O | N#C[CH-]C1COC1=O | 49.1 |
| N#CC[C]1COC1=O | N#CC[C-]1COC1=O | 55.8 |
| NC(=O)[C]1COC1=O | NC(=O)[C-]1COC1=O | 67.0 |
| O=C(O)[C]1COC1=O | O=C(O)[C-]1COC1=O | 76.1 |
| [NH]C(=O)C1COC1=O | [NH-]C(=O)C1COC1=O | 79.7 |
| [O]C(=O)C1COC1=O | O=C([O-])C1COC1=O | 94.7 |